**Reaction enthalpies from bond strengths, computed (gas phase, 298.15 K, bond dissociation enthalpies in kJ/mol, ±1.9 kJ/mol)**

O=C(S)C1CO1 + hydrogen ([H][H]) -> hydrogen sulfide (S) + formyloxirane (O=CC1CO1)
Broken: S-C in O=C(S)C1CO1 320, H-H in hydrogen ([H][H]) 435
Formed: S-H in hydrogen sulfide (S) 380, C-H in formyloxirane (O=CC1CO1) 382
ΔH = 755 - 762 = -7 kJ/mol

CCc1cscc1F + hydrogen ([H][H]) -> ethane (CC) + Fc1ccsc1
Broken: C-C in CCc1cscc1F 449, H-H in hydrogen ([H][H]) 435
Formed: C-H in ethane (CC) 423, C-H in Fc1ccsc1 490
ΔH = 884 - 913 = -29 kJ/mol

CC(=O)c1ccnc(O)n1 + water (O) -> methanol (CO) + O=Cc1ccnc(O)n1
Broken: C-C in CC(=O)c1ccnc(O)n1 376, O-H in water (O) 496
Formed: C-O in methanol (CO) 384, C-H in O=Cc1ccnc(O)n1 393
ΔH = 872 - 777 = 95 kJ/mol